## Reaction thermochemistry (computed, isolated molecules, 298.15 K, ±3 kJ/mol)

reaction: type, ΔH (kJ/mol), ΔG (kJ/mol)
- CSc1ccnc(O)n1 + ClCl (chlorine) = CSc1cc(Cl)nc(O)n1 + Cl (hydrogen chloride): chlorination of the aromatic ring, -127, -125
- CSc1ccnc(O)n1 + ClCl (chlorine) = Oc1nccc(SCCl)n1 + Cl (hydrogen chloride): chlorination of a saturated carbon, -105, -102
- CSc1ccnc(O)n1 + O[N+](=O)[O-] (nitric acid) = CSc1nc(O)ncc1[N+](=O)[O-] + O (water): nitration of the aromatic ring with nitric acid, -108, -99
- CSc1ccnc(O)n1 + OO (hydrogen peroxide) = CS(=O)c1ccnc(O)n1 + O (water): oxidation of the sulfur atom with hydrogen peroxide, -194, -188
- CSc1ccnc(O)n1 + O[N+](=O)[O-] (nitric acid) = CSc1cc([N+](=O)[O-])nc(O)n1 + O (water): nitration of the aromatic ring with nitric acid, -111, -105
- CSc1ccnc(O)n1 + ClCl (chlorine) = CSc1nc(O)ncc1Cl + Cl (hydrogen chloride): chlorination of the aromatic ring, -113, -110
- CS(=O)(=O)CCCCCCN + ClCl (chlorine) = CS(=O)(=O)CCCCCC(N)Cl + Cl (hydrogen chloride): chlorination of a saturated carbon, -153, -148
- CS(=O)(=O)CCCCCCN + C (methane) = CCCCCCN + CS(C)(=O)=O (dimethyl sulfone): exchange of groups with methane, 15, 6
- CS(=O)(=O)CCCCCCN + C (methane) = CCCCCS(C)(=O)=O + CCN (ethylamine): exchange of groups with methane, 10, 0
- CS(=O)(=O)CCCCCCN + ClCl (chlorine) = CS(=O)(=O)CCCCC(Cl)CN + Cl (hydrogen chloride): chlorination of a saturated carbon, -135, -126
- Nc1ncccc1Br + ClCl (chlorine) = Nc1nccc(Cl)c1Br + Cl (hydrogen chloride): chlorination of the aromatic ring, -116, -114
- Nc1ncccc1Br + ClCl (chlorine) = Nc1nc(Cl)ccc1Br + Cl (hydrogen chloride): chlorination of the aromatic ring, -128, -126
- Nc1ncccc1Br + O[N+](=O)[O-] (nitric acid) = Nc1ncc([N+](=O)[O-])cc1Br + O (water): nitration of the aromatic ring with nitric acid, -123, -118
- Nc1ncccc1Br + O[N+](=O)[O-] (nitric acid) = Nc1nc([N+](=O)[O-])ccc1Br + O (water): nitration of the aromatic ring with nitric acid, -120, -115
- Nc1ncccc1Br + Cl (hydrogen chloride) = Nc1ncccc1Cl + Br (hydrogen bromide): exchange of bromine for chlorine, 5, 5
- CCc1cccc(NC(=O)CCl)c1 + ClCl (chlorine) = CCc1cc(Cl)cc(NC(=O)CCl)c1 + Cl (hydrogen chloride): chlorination of the aromatic ring, -123, -120
- CCc1cccc(NC(=O)CCl)c1 + ClCl (chlorine) = CCc1ccc(Cl)c(NC(=O)CCl)c1 + Cl (hydrogen chloride): chlorination of the aromatic ring, -125, -122
- CCc1cccc(NC(=O)CCl)c1 + C (methane) = CCCl (chloroethane) + CCc1cccc(NC=O)c1: exchange of groups with methane, 29, 20
- CCc1cccc(NC(=O)CCl)c1 + O[N+](=O)[O-] (nitric acid) = CCc1ccc([N+](=O)[O-])c(NC(=O)CCl)c1 + O (water): nitration of the aromatic ring with nitric acid, -124, -117
- CCc1cccc(NC(=O)CCl)c1 + O (water) = CCc1cccc(N)c1 + O=C(O)CCl: hydrolysis of the C(=O)-N bond, 26, 18
- CCc1cccc(NC(=O)CCl)c1 + O (water) = CCc1cccc(NC(=O)CO)c1 + Cl (hydrogen chloride): exchange of chlorine for hydroxyl, 17, 18
- CCc1cccc(NC(=O)CCl)c1 + ClCl (chlorine) = CC(Cl)c1cccc(NC(=O)CCl)c1 + Cl (hydrogen chloride): chlorination of a saturated carbon, -126, -121
- CCc1cccc(NC(=O)CCl)c1 + ClCl (chlorine) = O=C(CCl)Nc1cccc(CCCl)c1 + Cl (hydrogen chloride): chlorination of a saturated carbon, -120, -118
- COC(=O)NC(N)=S + O (water) = CO (methanol) + NC(=S)NC(=O)O: hydrolysis of the C(=O)-O bond, 21, 17
- COC(=O)NC(N)=S + ClCl (chlorine) = NC(=S)NC(=O)OCCl + Cl (hydrogen chloride): chlorination of a saturated carbon, -107, -105
- COC(=O)NC(N)=S + O (water) = COC(=O)O + NC(N)=S: hydrolysis of the C(=O)-N bond, 26, 21
- O=C(CF)OO[N+](=O)[O-] + C (methane) = CC(=O)OO[N+](=O)[O-] (peroxyacetyl nitrate) + CF (fluoromethane): exchange of groups with methane, -10, -17
- O=C(CF)OO[N+](=O)[O-] + C (methane) = CCF + O=COO[N+](=O)[O-]: exchange of groups with methane, 11, 4
- O=C(CF)OO[N+](=O)[O-] + ClCl (chlorine) = O=C(OO[N+](=O)[O-])C(F)Cl + Cl (hydrogen chloride): chlorination of a saturated carbon, -107, -104
- N#Cc1ccc(C2CC2C(F)F)cc1 + O[N+](=O)[O-] (nitric acid) = N#Cc1ccc(C2CC2C(F)F)c([N+](=O)[O-])c1 + O (water): nitration of the aromatic ring with nitric acid, -107, -99
- N#Cc1ccc(C2CC2C(F)F)cc1 + ClCl (chlorine) = N#Cc1ccc(C2CC2C(F)(F)Cl)cc1 + Cl (hydrogen chloride): chlorination of a saturated carbon, -125, -121
- N#Cc1ccc(C2CC2C(F)F)cc1 + ClCl (chlorine) = N#Cc1ccc(C2CC2C(F)F)c(Cl)c1 + Cl (hydrogen chloride): chlorination of the aromatic ring, -118, -115
- N#Cc1ccc(C2CC2C(F)F)cc1 + ClCl (chlorine) = N#Cc1ccc(C2(Cl)CC2C(F)F)cc1 + Cl (hydrogen chloride): chlorination of a saturated carbon, -109, -106
- N#Cc1ccc(C2CC2C(F)F)cc1 + [H][H] (hydrogen) = CC(Cc1ccc(C#N)cc1)C(F)F: opening of the three-membered ring with hydrogen, -151, -117
- N#Cc1ccc(C2CC2C(F)F)cc1 + O[N+](=O)[O-] (nitric acid) = N#Cc1ccc(C2CC2C(F)F)cc1[N+](=O)[O-] + O (water): nitration of the aromatic ring with nitric acid, -99, -91
- N#Cc1ccc(C2CC2C(F)F)cc1 + C (methane) = C#N (hydrogen cyanide) + Cc1ccc(C2CC2C(F)F)cc1: exchange of groups with methane, 39, 33
- N#Cc1ccc(C2CC2C(F)F)cc1 + [H][H] (hydrogen) = CC(CC(F)F)c1ccc(C#N)cc1: opening of the three-membered ring with hydrogen, -149, -115
- O=CCC=Cc1cccc(C(=O)O)c1 + C=CC=C (1,3-butadiene) = O=CCC1CC=CCC1c1cccc(C(=O)O)c1: Diels-Alder reaction with 1,3-butadiene, -160, -95
- O=CCC=Cc1cccc(C(=O)O)c1 + [H][H] (hydrogen) = O=CCCCc1cccc(C(=O)O)c1: hydrogenation of the C=C bond, -116, -76
- O=CCC=Cc1cccc(C(=O)O)c1 + ClCl (chlorine) = O=CC(Cl)C=Cc1cccc(C(=O)O)c1 + Cl (hydrogen chloride): chlorination of a saturated carbon, -114, -111
- O=CCC=Cc1cccc(C(=O)O)c1 + Cl (hydrogen chloride) = O=CCC(Cl)Cc1cccc(C(=O)O)c1: addition of hydrogen chloride to the C=C bond, -58, -9
- O=CCC=Cc1cccc(C(=O)O)c1 + O (water) = O=CCC(O)Cc1cccc(C(=O)O)c1: addition of water to the C=C bond, -47, 4
- O=CCC=Cc1cccc(C(=O)O)c1 + CO (methanol) = COC(=O)c1cccc(C=CCC=O)c1 + O (water): esterification with methanol, -21, -15
- O=CCC=Cc1cccc(C(=O)O)c1 + Br (hydrogen bromide) = O=CCCC(Br)c1cccc(C(=O)O)c1: addition of hydrogen bromide to the C=C bond, -63, -16
- O=CCC=Cc1cccc(C(=O)O)c1 + O[N+](=O)[O-] (nitric acid) = O=CCC=Cc1cccc(C(=O)O)c1[N+](=O)[O-] + O (water): nitration of the aromatic ring with nitric acid, -91, -83